**Proton affinities, calculated (gas phase, 298.15 K, ±0.5 kcal/mol)**

CC(=O)Oc1cocc1C

ion formed           atom  proton affinity (kcal/mol)
CC(=[OH+])Oc1cocc1C  O     195.9

CC(=O)Oc1cocc1C#N

ion formed             atom  proton affinity (kcal/mol)
CC(=O)Oc1cocc1C#[NH+]  N     195.3
CC(=[OH+])Oc1cocc1C#N  O     186.8

CC(=O)Oc1cocc1C(=O)O

ion formed                atom  proton affinity (kcal/mol)
CC(=O)Oc1cocc1C(O)=[OH+]  O     206.4

CC(=O)Oc1cocc1C(C)(C)C

ion formed                  atom  proton affinity (kcal/mol)
CC(=[OH+])Oc1cocc1C(C)(C)C  O     197.9

CC(=O)Oc1cocc1C(C)=O

ion formed                atom  proton affinity (kcal/mol)
CC(=O)Oc1cocc1C(C)=[OH+]  O     211.4
CC(=O)c1cocc1OC(C)=[OH+]  O     200.5

CC(=O)Oc1cocc1C(C)C

ion formed               atom  proton affinity (kcal/mol)
CC(=[OH+])Oc1cocc1C(C)C  O     197.2

CC(=O)Oc1cocc1C(N)=O

ion formed                atom  proton affinity (kcal/mol)
CC(=O)Oc1cocc1C(N)=[OH+]  O     217.0

CC(=O)Oc1cocc1C=O

ion formed             atom  proton affinity (kcal/mol)
CC(=O)Oc1cocc1C=[OH+]  O     207.1
CC(=[OH+])Oc1cocc1C=O  O     196.9

CC(=O)Oc1cocc1CN

ion formed             atom  proton affinity (kcal/mol)
CC(=O)Oc1cocc1C[NH3+]  N     229.4

CC(=O)Oc1cocc1Cl

ion formed            atom  proton affinity (kcal/mol)
CC(=[OH+])Oc1cocc1Cl  O     191.7

CC(=O)Oc1cocc1OC(C)=O

ion formed                 atom  proton affinity (kcal/mol)
CC(=O)Oc1cocc1OC(C)=[OH+]  O     202.8

CC(=O)Oc1cocc1[N+](=O)[O-]

ion formed                      atom  proton affinity (kcal/mol)
CC(=[OH+])Oc1cocc1[N+](=O)[O-]  O     190.0